**Tautomers (computed, isolated molecules, 298.15 K, machine-learned potential, ±0.02 eV)**

| tautomer A | tautomer B | ΔH (A to B) (eV) | ΔG (A to B) (eV) |
| --- | --- | --- | --- |
| CC#CC(O)=C1CO1 | CC#CC(=O)C1CO1 | -0.844 | -0.835 |
| C=C(COC=CN=C(C)O)S(C)=O | C=C(COC=CNC(C)=O)S(C)=O | -0.604 | -0.600 |
| C=C(O)NC=COCC(=C)S(C)=O | C=C(COC=CNC(C)=O)S(C)=O | -1.218 | -1.153 |
| C#CCc1cccc(C=[N+]([O-])O)c1 | C#CCc1cccc(C[N+](=O)[O-])c1 | -0.342 | -0.349 |